# Computed tautomeric equilibria (gas phase, 298.15 K, ±1.5 kJ/mol)

{"tautomer_a": "CS(=O)C1C=C1O", "tautomer_b": "CS(=O)C1CC1=O", "delta_h_a_to_b_kj_per_mol": -79.6, "delta_g_a_to_b_kj_per_mol": -79.1}
{"tautomer_a": "CS(=O)C1=C(O)C1", "tautomer_b": "CS(=O)C1CC1=O", "delta_h_a_to_b_kj_per_mol": -97.5, "delta_g_a_to_b_kj_per_mol": -93.5}
{"tautomer_a": "CC(CCO)=C(O)O", "tautomer_b": "CC(CCO)C(=O)O", "delta_h_a_to_b_kj_per_mol": -89.9, "delta_g_a_to_b_kj_per_mol": -88.2}
{"tautomer_a": "N=c1o[nH]nc1CN", "tautomer_b": "NCc1nnoc1N", "delta_h_a_to_b_kj_per_mol": -81.8, "delta_g_a_to_b_kj_per_mol": -82.5}
{"tautomer_a": "C=CCN=CCC(C)C", "tautomer_b": "C=CCNC=CC(C)C", "delta_h_a_to_b_kj_per_mol": 17.6, "delta_g_a_to_b_kj_per_mol": 16.5}
{"tautomer_a": "CC(O)=C1CCCCC1", "tautomer_b": "acetylcyclohexane (CC(=O)C1CCCCC1)", "delta_h_a_to_b_kj_per_mol": -49.1, "delta_g_a_to_b_kj_per_mol": -49.4}
{"tautomer_a": "C=C(O)C1CCCCC1", "tautomer_b": "acetylcyclohexane (CC(=O)C1CCCCC1)", "delta_h_a_to_b_kj_per_mol": -46.7, "delta_g_a_to_b_kj_per_mol": -49.8}
{"tautomer_a": "COC1=NNC(=O)C1", "tautomer_b": "COc1cc(O)[nH]n1", "delta_h_a_to_b_kj_per_mol": 26.0, "delta_g_a_to_b_kj_per_mol": 26.7}
{"tautomer_a": "COc1cc(=O)[nH][nH]1", "tautomer_b": "COc1cc(O)[nH]n1", "delta_h_a_to_b_kj_per_mol": -5.2, "delta_g_a_to_b_kj_per_mol": -8.0}
{"tautomer_a": "COc1cc(O)n[nH]1", "tautomer_b": "COc1cc(O)[nH]n1", "delta_h_a_to_b_kj_per_mol": 5.0, "delta_g_a_to_b_kj_per_mol": 4.5}
{"tautomer_a": "COC1=NN=C(O)C1", "tautomer_b": "COc1cc(O)[nH]n1", "delta_h_a_to_b_kj_per_mol": -27.6, "delta_g_a_to_b_kj_per_mol": -29.7}
{"tautomer_a": "O=C1CC=CN=C1CO", "tautomer_b": "OCc1ncccc1O", "delta_h_a_to_b_kj_per_mol": -84.4, "delta_g_a_to_b_kj_per_mol": -80.5}
{"tautomer_a": "C=CCNC=CC(=C)O", "tautomer_b": "C=CCNC=CC(C)=O", "delta_h_a_to_b_kj_per_mol": -79.2, "delta_g_a_to_b_kj_per_mol": -80.4}
{"tautomer_a": "C=CCN=CC=C(C)O", "tautomer_b": "C=CCNC=CC(C)=O", "delta_h_a_to_b_kj_per_mol": -17.9, "delta_g_a_to_b_kj_per_mol": -21.7}
{"tautomer_a": "C=CCN=CCC(=C)O", "tautomer_b": "C=CCNC=CC(C)=O", "delta_h_a_to_b_kj_per_mol": -72.7, "delta_g_a_to_b_kj_per_mol": -75.6}
{"tautomer_a": "C=CCN=CCC(C)=O", "tautomer_b": "C=CCNC=CC(C)=O", "delta_h_a_to_b_kj_per_mol": -35.0, "delta_g_a_to_b_kj_per_mol": -32.2}
{"tautomer_a": "NC=CC=S", "tautomer_b": "N=CC=CS", "delta_h_a_to_b_kj_per_mol": 30.7, "delta_g_a_to_b_kj_per_mol": 30.0}
{"tautomer_a": "N=CCC=S", "tautomer_b": "N=CC=CS", "delta_h_a_to_b_kj_per_mol": -29.8, "delta_g_a_to_b_kj_per_mol": -24.7}
{"tautomer_a": "CCc1cc[nH]c(=N)c1", "tautomer_b": "CCc1ccnc(N)c1", "delta_h_a_to_b_kj_per_mol": -55.4, "delta_g_a_to_b_kj_per_mol": -55.5}
{"tautomer_a": "C=C(O)NCN=[N+]=[N-]", "tautomer_b": "CC(=O)NCN=[N+]=[N-]", "delta_h_a_to_b_kj_per_mol": -94.2, "delta_g_a_to_b_kj_per_mol": -97.5}
{"tautomer_a": "CC(O)=NCN=[N+]=[N-]", "tautomer_b": "CC(=O)NCN=[N+]=[N-]", "delta_h_a_to_b_kj_per_mol": -44.6, "delta_g_a_to_b_kj_per_mol": -49.1}
{"tautomer_a": "CC(C)C=C(O)NCS", "tautomer_b": "CC(C)CC(=O)NCS", "delta_h_a_to_b_kj_per_mol": -110.1, "delta_g_a_to_b_kj_per_mol": -108.2}
{"tautomer_a": "CC(C)CC(O)=NCS", "tautomer_b": "CC(C)CC(=O)NCS", "delta_h_a_to_b_kj_per_mol": -61.6, "delta_g_a_to_b_kj_per_mol": -62.2}